**Geometry and vibrations, calculated (gas phase, Å, at the energy minimum)**

C=CC(=O)COC(C)=O, C6H8O3:

17
C=CC(=O)COC(C)=O
H -0.381 -2.018 -2.605
C 0.034 -0.534 -1.089
C -0.654 1.348 1.122
C 0.129 -1.895 -1.659
C -0.852 2.817 1.326
H 1.282 -2.802 -0.131
H -1.721 2.981 1.952
H -1.012 3.274 0.351
O -1.456 0.485 1.359
H 0.808 -3.885 -1.543
C 0.769 -0.249 0.215
H 0.034 3.265 1.766
O 0.575 1.093 0.614
H 1.840 -0.371 0.066
C 0.775 -2.910 -1.080
H 0.427 -0.937 0.987
O -0.596 0.335 -1.650

Harmonic vibrations (cm^-1): 47, 73, 84, 97, 127, 216, 304, 326, 401, 427, 523, 568, 600, 659, 698, 840, 862, 973, 983, 1016, 1026, 1045, 1071, 1130, 1237, 1281, 1307, 1310, 1404, 1414, 1455, 1469, 1482, 1488, 1668, 1759, 1813, 3067, 3072, 3131, 3145, 3158, 3183, 3191, 3249
Zero-point energy: 83.5 kcal/mol
Entropy at 298.15 K (vibrations below 60 cm^-1 counted as 60): 410.7 J/(mol K)
Rotational constants (GHz): 3.920, 0.928, 0.886

C=CC(=O)C[N+](=O)[O-], C4H5NO3:

13
C=CC(=O)C[N+](=O)[O-]
O -2.314 -0.387 -0.687
O 2.181 -0.782 -0.527
C -0.114 1.256 1.278
C 0.942 0.479 1.018
H -0.174 1.812 2.202
C -0.045 -0.384 -1.216
H -0.942 1.362 0.591
N -1.250 -0.973 -0.561
H 0.243 -1.067 -2.009
C 1.120 -0.278 -0.235
O -1.077 -2.012 0.053
H 1.767 0.392 1.711
H -0.338 0.581 -1.618

Harmonic vibrations (cm^-1): 45, 76, 131, 153, 274, 414, 442, 468, 549, 623, 686, 774, 839, 946, 975, 989, 1024, 1054, 1205, 1288, 1314, 1334, 1405, 1459, 1471, 1615, 1668, 1751, 3111, 3159, 3185, 3197, 3251
Zero-point energy: 58.4 kcal/mol
Entropy at 298.15 K (vibrations below 60 cm^-1 counted as 60): 371.3 J/(mol K)
Rotational constants (GHz): 3.049, 1.766, 1.363

C=CC(=O)C[Si](C)(C)C, C7H14OSi:

23
C=CC(=O)C[Si](C)(C)C
C -1.952 -0.184 0.232
H 1.180 1.852 -0.630
C 2.296 -0.619 1.177
H 1.961 0.763 -1.774
O -2.518 -1.188 -0.169
H 2.408 0.307 1.744
H -1.082 2.408 0.773
H -3.384 1.080 -0.779
C 0.663 -2.116 -0.946
C 1.066 0.908 -1.166
C -1.971 2.324 0.165
H -0.800 -1.158 1.695
Si 0.844 -0.527 0.007
H -0.575 0.599 1.701
H -0.212 -2.086 -1.594
H 0.216 1.009 -1.842
H -2.424 3.245 -0.172
C -2.495 1.141 -0.165
H 1.544 -2.296 -1.565
C -0.711 -0.274 1.062
H 0.543 -2.965 -0.273
H 2.178 -1.436 1.890
H 3.224 -0.787 0.629

Harmonic vibrations (cm^-1): 17, 72, 105, 114, 141, 156, 167, 176, 184, 215, 221, 256, 332, 458, 478, 546, 594, 670, 679, 684, 704, 718, 752, 790, 823, 844, 874, 878, 888, 966, 999, 1027, 1122, 1145, 1290, 1292, 1295, 1300, 1308, 1446, 1455, 1457, 1459, 1460, 1470, 1472, 1476, 1666, 1715, 3027, 3027, 3031, 3058, 3107, 3110, 3112, 3114, 3115, 3118, 3122, 3158, 3182, 3248
Zero-point energy: 119.9 kcal/mol
Entropy at 298.15 K (vibrations below 60 cm^-1 counted as 60): 464.9 J/(mol K)
Rotational constants (GHz): 1.884, 0.947, 0.799

C=CC(=O)Cc1ccc(F)cc1, C10H9FO:

21
C=CC(=O)Cc1ccc(F)cc1
C 0.404 0.682 -1.400
C -0.208 0.708 -0.149
C -1.351 -2.203 0.891
H 0.049 1.211 1.921
H -2.276 1.058 0.319
H 2.195 1.114 -2.535
C 1.821 1.635 0.795
C -1.631 0.229 0.031
H -0.145 0.317 -2.258
H -1.464 -2.854 1.748
H -0.622 -3.706 -0.391
H 2.391 2.008 1.632
C 1.712 1.127 -1.569
C -0.890 -2.666 -0.274
C 2.395 1.593 -0.463
C 0.514 1.189 0.944
O -2.072 -0.457 2.264
F 3.659 2.022 -0.614
H -2.002 -0.186 -0.905
H -0.755 -2.024 -1.132
C -1.724 -0.794 1.148

Harmonic vibrations (cm^-1): 28, 51, 86, 116, 154, 256, 298, 364, 412, 421, 424, 473, 503, 522, 570, 644, 703, 720, 794, 825, 834, 852, 880, 944, 957, 971, 984, 1024, 1031, 1037, 1112, 1166, 1179, 1221, 1266, 1288, 1302, 1311, 1323, 1351, 1448, 1452, 1487, 1552, 1643, 1659, 1667, 1732, 3065, 3119, 3160, 3175, 3187, 3187, 3216, 3217, 3251
Zero-point energy: 102.4 kcal/mol
Entropy at 298.15 K (vibrations below 60 cm^-1 counted as 60): 430.6 J/(mol K)
Rotational constants (GHz): 1.965, 0.518, 0.472

C=CC(=O)Cc1ccc([N+](=O)[O-])cc1, C10H9NO3:

23
C=CC(=O)Cc1ccc([N+](=O)[O-])cc1
C -1.419 -0.192 0.089
H 2.546 -0.749 -0.811
H -1.983 -1.080 -0.161
O -2.431 2.193 3.258
C -1.798 0.583 1.175
O -0.675 -2.929 -1.585
C 0.047 2.094 0.725
C 0.081 -0.694 -1.869
H 1.269 1.589 -0.955
C -0.312 0.160 -0.687
C -1.055 1.716 1.473
C 2.559 -1.805 -0.586
H -2.649 0.327 1.785
H -0.710 -0.677 -2.617
H 0.595 2.984 0.991
N -1.451 2.544 2.618
H 1.540 -3.653 -0.602
C 0.246 -2.147 -1.454
O -0.777 3.535 2.860
H 3.452 -2.197 -0.122
H 0.993 -0.309 -2.321
C 1.518 -2.599 -0.848
C 0.413 1.305 -0.358

Harmonic vibrations (cm^-1): 24, 41, 56, 76, 115, 128, 202, 259, 315, 344, 359, 418, 458, 479, 491, 528, 567, 628, 640, 700, 743, 755, 814, 844, 856, 872, 894, 943, 972, 985, 1004, 1024, 1030, 1037, 1121, 1134, 1165, 1200, 1221, 1285, 1304, 1312, 1340, 1352, 1386, 1448, 1452, 1487, 1535, 1586, 1648, 1655, 1667, 1733, 3070, 3125, 3160, 3182, 3188, 3192, 3235, 3235, 3251
Zero-point energy: 109.0 kcal/mol
Entropy at 298.15 K (vibrations below 60 cm^-1 counted as 60): 469.6 J/(mol K)
Rotational constants (GHz): 1.650, 0.338, 0.313

C=C/C=C\C(=O)CB(O)O, C6H9BO3:

19
C=C/C=C\C(=O)CB(O)O
H 2.725 -1.278 -3.843
C -0.821 -0.014 1.957
H -2.219 0.819 0.509
C -3.136 0.562 2.393
H 1.178 -0.568 1.706
C 0.465 0.182 -0.206
H -3.025 0.240 3.421
H -4.101 0.938 2.090
O 0.738 -0.097 -3.179
H 2.334 -0.895 -0.261
C 1.802 -0.132 -0.828
C 0.302 -0.157 1.222
O 2.825 -1.147 -2.897
H 0.068 0.357 -2.645
C -2.110 0.496 1.532
O -0.425 0.711 -0.864
H -0.767 -0.322 2.996
H 2.404 0.780 -0.726
B 1.762 -0.472 -2.378

Harmonic vibrations (cm^-1): 18, 32, 81, 122, 131, 224, 284, 307, 330, 362, 418, 461, 551, 585, 608, 670, 779, 796, 806, 818, 886, 893, 951, 959, 1005, 1035, 1050, 1092, 1124, 1145, 1164, 1274, 1296, 1312, 1395, 1407, 1431, 1461, 1483, 1619, 1666, 1713, 3015, 3106, 3141, 3146, 3185, 3226, 3248, 3662, 3854
Zero-point energy: 93.4 kcal/mol
Entropy at 298.15 K (vibrations below 60 cm^-1 counted as 60): 427.9 J/(mol K)
Rotational constants (GHz): 3.976, 0.539, 0.487